# Calculated proton affinities (isolated molecules, 298.15 K, machine-learned potential, ±0.5 kcal/mol)

## CCCCCCC#N

| ion formed | atom | proton affinity (kcal/mol) |
| --- | --- | --- |
| CCCCCCC#[NH+] | N | 191.8 |

## OCC(O)CO

| ion formed | atom | proton affinity (kcal/mol) |
| --- | --- | --- |
| OCC(O)C[OH2+] | O | 201.6 |
| OCC([OH2+])CO | O | 198.7 |

## C=CC=CCOC(C)=O

| ion formed | atom | proton affinity (kcal/mol) |
| --- | --- | --- |
| C=CC=CCOC(C)=[OH+] | O | 201.0 |
| C=CC=CC[OH+]C(C)=O | O | 184.1 |

## CC(C)CC(=O)C(=O)O

| ion formed | atom | proton affinity (kcal/mol) |
| --- | --- | --- |
| CC(C)CC(=[OH+])C(=O)O | O | 188.6 |
| CC(C)CC(=O)C(O)=[OH+] | O | 186.5 |
| CC(C)CC(=O)C(=O)[OH2+] | O | 169.3 |

## Nc1ccc(N)s1

| ion formed | atom | proton affinity (kcal/mol) |
| --- | --- | --- |
| Nc1ccc([NH3+])s1 | N | 211.3 |

## CC(O)CN(C)C

| ion formed | atom | proton affinity (kcal/mol) |
| --- | --- | --- |
| CC(O)C[NH+](C)C | N | 232.4 |

## CC(C)(N)CBr

| ion formed | atom | proton affinity (kcal/mol) |
| --- | --- | --- |
| CC(C)([NH3+])CBr | N | 219.9 |

## NCc1csc(C=O)n1

| ion formed | atom | proton affinity (kcal/mol) |
| --- | --- | --- |
| NCc1csc(C=O)[nH+]1 | N | 218.4 |
| [NH3+]Cc1csc(C=O)n1 | N | 217.9 |
| NCc1csc(C=[OH+])n1 | O | 202.0 |

## CC(=O)NCSCC#N

| ion formed | atom | proton affinity (kcal/mol) |
| --- | --- | --- |
| CC(=[OH+])NCSCC#N | O | 211.4 |
| CC(=O)NCSCC#[NH+] | N | 197.1 |

## CC(=O)OC=CCF

| ion formed | atom | proton affinity (kcal/mol) |
| --- | --- | --- |
| CC(=[OH+])OC=CCF | O | 193.5 |
| CC(=O)[OH+]C=CCF | O | 181.5 |

## CCOc1ncncn1

| ion formed | atom | proton affinity (kcal/mol) |
| --- | --- | --- |
| CCOc1nc[nH+]cn1 | N | 213.2 |
| CCOc1ncnc[nH+]1 | N | 211.8 |
| CC[OH+]c1ncncn1 | O | 180.0 |

## CSCCOC=O

| ion formed | atom | proton affinity (kcal/mol) |
| --- | --- | --- |
| C[SH+]CCOC=O | S | 201.3 |
| CSCC[OH+]C=O | O | 175.9 |